Computed geometry and vibrations (gas phase, Å, at the energy minimum)

C[C@@H]([C@H]1CCNC1)[C@@]1([Si](C)(C)C)CCSC1, C13H27NSSi:

Harmonic vibrations (cm^-1): 30, 55, 66, 100, 123, 137, 164, 168, 173, 185, 188, 198, 202, 214, 227, 238, 242, 250, 265, 308, 335, 353, 390, 427, 455, 504, 546, 583, 640, 682, 685, 693, 694, 695, 708, 738, 768, 772, 811, 822, 843, 858, 861, 864, 877, 907, 931, 939, 950, 971, 974, 983, 1011, 1026, 1048, 1061, 1079, 1107, 1114, 1135, 1159, 1177, 1199, 1224, 1235, 1253, 1274, 1285, 1288, 1289, 1293, 1298, 1305, 1318, 1330, 1345, 1353, 1357, 1372, 1401, 1416, 1459, 1462, 1462, 1471, 1471, 1472, 1479, 1486, 1494, 1502, 1506, 1509, 1510, 1528, 1535, 2989, 3007, 3019, 3024, 3026, 3027, 3044, 3050, 3054, 3057, 3059, 3065, 3096, 3100, 3101, 3103, 3106, 3114, 3114, 3118, 3119, 3122, 3123, 3130, 3134, 3168, 3521
Zero-point energy: 240.9 kcal/mol
Entropy at 298.15 K (vibrations below 60 cm^-1 counted as 60): 584.4 J/(mol K)
Rotational constants (GHz): 0.505, 0.358, 0.284

43
C13H27NSSi
C -0.0542 0.5339 2.2761
C -0.6431 0.4730 0.8627
C -0.0588 1.6161 0.0165
C -0.8109 1.9631 -1.2806
C -0.5692 3.4769 -1.4991
N 0.1700 3.9777 -0.3297
C -0.0539 2.9859 0.7171
C -0.5190 -0.9476 0.2238
Si 1.1910 -1.4068 -0.5051
C 2.6222 -0.9584 0.6170
C 1.4799 -0.6346 -2.1888
C 1.2550 -3.2643 -0.7520
C -0.9480 -2.0408 1.2293
C -2.4270 -1.8296 1.5392
S -3.1889 -1.3944 -0.0563
C -1.5730 -1.1459 -0.8822
H 1.0248 0.3800 2.2715
H -0.4959 -0.2079 2.9372
H -0.2484 1.5057 2.7248
H -1.7171 0.6808 0.9526
H 0.9863 1.3896 -0.2239
H -0.4781 1.3744 -2.1329
H -1.8765 1.7738 -1.1400
H -0.0100 3.6853 -2.4094
H -1.5207 4.0028 -1.5736
H 1.1577 3.9847 -0.5486
H -1.0335 3.1651 1.1734
H 0.7019 3.0849 1.4928
H 2.7483 0.1174 0.7369
H 2.5093 -1.3980 1.6091
H 3.5444 -1.3536 0.1851
H 0.6477 -0.8239 -2.8687
H 1.6415 0.4417 -2.1445
H 2.3713 -1.0841 -2.6318
H 1.2755 -3.8028 0.1958
H 0.4128 -3.6408 -1.3344
H 2.1677 -3.5181 -1.2946
H -0.3444 -2.0566 2.1364
H -0.8426 -3.0166 0.7538
H -2.8940 -2.7317 1.9272
H -2.5834 -1.0192 2.2495
H -1.3546 -2.0353 -1.4754
H -1.6625 -0.3018 -1.5562

C[C@@H]([C@H]1CCNC1)[C@]1([Si](C)(C)C)CCSC1, C13H27NSSi:

Harmonic vibrations (cm^-1): 48, 61, 64, 87, 111, 124, 138, 152, 164, 178, 186, 190, 208, 222, 225, 241, 259, 262, 274, 293, 334, 342, 375, 414, 485, 530, 543, 591, 636, 655, 679, 682, 689, 697, 714, 733, 767, 772, 806, 844, 855, 860, 862, 872, 899, 907, 920, 941, 942, 966, 983, 992, 1018, 1036, 1044, 1069, 1084, 1117, 1125, 1138, 1152, 1184, 1200, 1214, 1230, 1236, 1268, 1278, 1281, 1289, 1290, 1298, 1303, 1310, 1333, 1349, 1354, 1373, 1392, 1398, 1418, 1445, 1459, 1460, 1462, 1472, 1474, 1479, 1482, 1491, 1494, 1506, 1507, 1519, 1525, 1531, 2951, 2964, 3023, 3026, 3027, 3030, 3044, 3045, 3054, 3065, 3069, 3077, 3092, 3095, 3100, 3101, 3104, 3110, 3111, 3118, 3118, 3120, 3124, 3130, 3135, 3141, 3536
Zero-point energy: 240.7 kcal/mol
Entropy at 298.15 K (vibrations below 60 cm^-1 counted as 60): 589.6 J/(mol K)
Rotational constants (GHz): 0.527, 0.360, 0.268

43
C13H27NSSi
C 0.9507 0.2341 -1.9881
C -0.2036 -0.2137 -1.0891
C 0.1104 -1.5526 -0.3832
C -0.1897 -2.7515 -1.3171
C 0.9902 -3.6940 -1.1307
N 2.0855 -2.7437 -0.9627
C 1.5830 -1.7916 0.0273
C -0.7545 0.9067 -0.1593
Si 0.2802 1.4169 1.3679
C 0.2889 0.0779 2.6771
C -0.5108 2.9184 2.1704
C 2.0349 1.9252 0.9536
C -2.1677 0.5081 0.3251
C -3.1252 0.5329 -0.8724
S -2.5244 1.8344 -1.9960
C -1.0451 2.1753 -0.9794
H 1.7292 0.7557 -1.4329
H 1.4125 -0.6299 -2.4658
H 0.5951 0.8983 -2.7739
H -1.0291 -0.4411 -1.7703
H -0.5108 -1.6354 0.5085
H -0.2111 -2.4090 -2.3521
H -1.1484 -3.2176 -1.0951
H 0.8390 -4.3235 -0.2417
H 1.1628 -4.3422 -1.9882
H 2.9352 -3.1919 -0.6480
H 2.1867 -0.8868 0.0259
H 1.6113 -2.2153 1.0400
H 0.8263 -0.8187 2.3761
H -0.7291 -0.2119 2.9435
H 0.7666 0.4626 3.5805
H -1.5694 2.7828 2.3929
H -0.0014 3.1018 3.1192
H -0.4055 3.8206 1.5678
H 2.6675 1.0944 0.6453
H 2.0524 2.6737 0.1595
H 2.4903 2.3753 1.8385
H -2.1813 -0.4738 0.7994
H -2.5204 1.2290 1.0655
H -3.1297 -0.4176 -1.4030
H -4.1428 0.7594 -0.5634
H -1.2705 3.0206 -0.3326
H -0.2282 2.4575 -1.6387

COC(=O)ON(Cc1cccc(S(N)(=O)=O)c1)c1ncsn1, C11H12N4O5S2:

Harmonic vibrations (cm^-1): 22, 29, 33, 47, 58, 60, 91, 110, 125, 147, 169, 180, 184, 204, 216, 242, 290, 302, 305, 315, 339, 375, 392, 427, 444, 452, 494, 505, 536, 569, 575, 602, 614, 662, 704, 712, 731, 735, 767, 792, 800, 849, 855, 873, 884, 913, 928, 936, 950, 963, 1003, 1006, 1016, 1063, 1088, 1106, 1120, 1130, 1182, 1185, 1193, 1196, 1231, 1240, 1258, 1280, 1301, 1315, 1348, 1354, 1396, 1402, 1451, 1467, 1484, 1486, 1501, 1514, 1519, 1563, 1588, 1631, 1656, 1841, 3019, 3070, 3118, 3161, 3175, 3189, 3201, 3204, 3219, 3234, 3544, 3664
Zero-point energy: 153.6 kcal/mol
Entropy at 298.15 K (vibrations below 60 cm^-1 counted as 60): 628.8 J/(mol K)
Rotational constants (GHz): 0.426, 0.149, 0.130

34
C11H12N4O5S2
C 0.4059 2.5321 -2.8812
O -0.6622 2.0847 -2.0278
C -0.6241 0.7893 -1.7772
O 0.1306 -0.0220 -2.2241
O -1.6299 0.5518 -0.8841
N -1.6137 -0.7850 -0.4362
C -1.7265 -0.7829 1.0149
C -0.4994 -0.1844 1.6519
C -0.5729 0.3405 2.9431
C 0.5449 0.8982 3.5493
C 1.7526 0.9743 2.8600
C 1.8109 0.4610 1.5731
S 3.2680 0.6987 0.6113
N 3.5668 -0.7864 -0.0104
O 2.9189 1.5393 -0.4915
O 4.3270 1.0432 1.5047
C 0.7089 -0.1367 0.9712
C -2.5176 -1.5571 -1.1605
N -2.8668 -2.7791 -0.6518
C -3.6316 -3.3628 -1.5365
S -3.8829 -2.4057 -2.9198
N -2.9582 -1.1757 -2.3358
H 0.3548 2.0212 -3.8383
H 1.3613 2.3373 -2.4018
H 0.2427 3.5958 -3.0030
H -2.6166 -0.2308 1.3328
H -1.8513 -1.8250 1.3021
H -1.5152 0.3170 3.4754
H 0.4732 1.2941 4.5519
H 2.6283 1.4286 3.2988
H 4.3939 -1.2066 0.3854
H 3.5509 -0.7799 -1.0193
H 0.7857 -0.5420 -0.0280
H -4.0564 -4.3447 -1.3986

C[Si](C)(C)CC1CCC1, C8H18Si:

Harmonic vibrations (cm^-1): 22, 74, 102, 144, 153, 163, 170, 175, 196, 212, 225, 256, 336, 398, 599, 620, 669, 674, 696, 704, 712, 769, 776, 792, 812, 859, 866, 884, 908, 939, 952, 986, 1017, 1070, 1128, 1188, 1207, 1232, 1255, 1262, 1266, 1281, 1287, 1287, 1294, 1301, 1382, 1446, 1458, 1460, 1461, 1471, 1472, 1477, 1482, 1490, 1516, 2995, 3025, 3026, 3027, 3028, 3044, 3048, 3053, 3068, 3106, 3107, 3107, 3108, 3109, 3110, 3110, 3117, 3130
Zero-point energy: 150.6 kcal/mol
Entropy at 298.15 K (vibrations below 60 cm^-1 counted as 60): 462.0 J/(mol K)
Rotational constants (GHz): 2.419, 0.710, 0.679

27
C8H18Si
C 1.4901 -1.4889 1.0561
Si 0.2866 -1.4571 -0.3754
C 0.9724 -2.4883 -1.7764
C -1.3497 -2.1716 0.1823
C 0.0184 0.2961 -0.9935
C -0.6397 1.2504 -0.0123
C 0.1491 1.7333 1.2305
C -0.5161 3.1157 1.0613
C -0.8121 2.7374 -0.4054
H 1.6963 -2.5164 1.3607
H 1.0934 -0.9589 1.9223
H 2.4405 -1.0244 0.7888
H 1.1278 -3.5212 -1.4609
H 0.2920 -2.4995 -2.6290
H 1.9316 -2.0988 -2.1211
H -1.7563 -1.6191 1.0307
H -2.0886 -2.1414 -0.6202
H -1.2359 -3.2122 0.4902
H -0.5925 0.2318 -1.9015
H 0.9819 0.7130 -1.3093
H -1.6073 0.8570 0.3114
H 1.2166 1.7783 1.0092
H 0.0049 1.2059 2.1719
H -1.4329 3.1849 1.6446
H 0.0903 3.9988 1.2473
H -1.7613 3.0464 -0.8391
H 0.0004 3.0487 -1.0632